**Computed enthalpies of isomers of C4H4ClN3O2 (isolated molecules, 298.15 K, ±1.9 kJ/mol)**

{"isomer": "Cn1cc([N+](=O)[O-])c(Cl)n1", "relative_enthalpy_kj_per_mol": 316.2}
{"isomer": "COC(=O)c1nn[nH]c1Cl", "relative_enthalpy_kj_per_mol": 82.4}
{"isomer": "COC(=O)n1ncc(Cl)n1", "relative_enthalpy_kj_per_mol": 80.6}
{"isomer": "COC(=O)c1nc(Cl)n[nH]1", "relative_enthalpy_kj_per_mol": 0.0}